Enthalpies of homolysis of CP(C)C(=NO)c1cccc(NC(Cl)c2ncoc2CCO)c1, computed (isolated molecules, 298.15 K, machine-learned potential, ±3 kJ/mol)

bond: radicals formed | enthalpy of homolysis (kJ/mol)
C-P: methyl radical ([CH3]) + C[P]C(=NO)c1cccc(NC(Cl)c2ncoc2CCO)c1 | 301.9
C-P: C[P]C + OCCc1ocnc1C(Cl)Nc1cccc([C]=NO)c1 | 315.3
N-O: CP(C)C(=[N])c1cccc(NC(Cl)c2ncoc2CCO)c1 + hydroxyl radical ([OH]) | 239.8
C-C: CP(C)[C]=NO + OCCc1ocnc1C(Cl)Nc1c[c]ccc1 | 431.9
C-N: CP(C)C(=NO)c1c[c]ccc1 + [NH]C(Cl)c1ncoc1CCO | 441.7
C-N: CP(C)C(=NO)c1cccc([NH])c1 + OCCc1ocnc1[CH]Cl | 288.4
C-Cl: CP(C)C(=NO)c1cccc(N[CH]c2ncoc2CCO)c1 + chlorine atom ([Cl]) | 288.9
C-C: CP(C)C(=NO)c1cccc(N[CH]Cl)c1 + OCCc1[c]nco1 | 454.5
C-C: CP(C)C(=NO)c1cccc(NC(Cl)c2[c]ocn2)c1 + [CH2]CO | 492.0
C-C: [CH2]c1ocnc1C(Cl)Nc1cccc(C(=NO)P(C)C)c1 + [CH2]O | 309.7
C-O: [CH2]Cc1ocnc1C(Cl)Nc1cccc(C(=NO)P(C)C)c1 + hydroxyl radical ([OH]) | 401.8
C-H: [CH2]P(C)C(=NO)c1cccc(NC(Cl)c2ncoc2CCO)c1 + hydrogen atom ([H]) | 412.3
O-H: CP(C)C(=N[O])c1cccc(NC(Cl)c2ncoc2CCO)c1 + hydrogen atom ([H]) | 341.3
C-H: CP(C)C(=NO)c1[c]ccc(NC(Cl)c2ncoc2CCO)c1 + hydrogen atom ([H]) | 475.3
C-H: CP(C)C(=NO)c1c[c]cc(NC(Cl)c2ncoc2CCO)c1 + hydrogen atom ([H]) | 472.1
C-H: CP(C)C(=NO)c1cc[c]c(NC(Cl)c2ncoc2CCO)c1 + hydrogen atom ([H]) | 473.4
N-H: CP(C)C(=NO)c1cccc([N]C(Cl)c2ncoc2CCO)c1 + hydrogen atom ([H]) | 404.8
C-H: CP(C)C(=NO)c1cccc(N[C](Cl)c2ncoc2CCO)c1 + hydrogen atom ([H]) | 372.3
C-H: CP(C)C(=NO)c1cccc(NC(Cl)c2n[c]oc2CCO)c1 + hydrogen atom ([H]) | 499.1
C-H: CP(C)C(=NO)c1cccc(NC(Cl)c2ncoc2[CH]CO)c1 + hydrogen atom ([H]) | 364.9
C-H: CP(C)C(=NO)c1cccc(NC(Cl)c2ncoc2C[CH]O)c1 + hydrogen atom ([H]) | 406.2
O-H: CP(C)C(=NO)c1cccc(NC(Cl)c2ncoc2CC[O])c1 + hydrogen atom ([H]) | 447.1
C-H: CP(C)C(=NO)c1[c]c(NC(Cl)c2ncoc2CCO)ccc1 + hydrogen atom ([H]) | 472.3